Relaxed molecules: calculated positions (nm); atoms in no particular order

{"atoms": ["C", "C", "F", "H", "H", "C", "C", "O", "C", "C", "C", "O", "H", "C", "H", "C", "H", "C", "H", "H", "H", "H", "H", "H"],
 "positions": [[0.1046, -0.0361, -0.0386], [0.1502, 0.2009, -0.0195], [-0.2875, -0.0587, 0.1425], [0.1697, -0.1554, 0.1275], [-0.1213, 0.0486, 0.1131], [-0.0999, -0.1821, -0.0537], [0.1641, -0.0555, 0.0861], [-0.2808, 0.1377, 0.0289], [-0.2127, 0.0245, 0.059], [0.0397, -0.1511, -0.1109], [0.2161, 0.0519, 0.1574], [-0.2399, -0.0272, -0.1702], [0.2621, 0.0353, 0.2538], [-0.1876, -0.0606, -0.0662], [0.2488, 0.2642, 0.1604], [0.0985, 0.0931, -0.0908], [0.0523, 0.1094, -0.1873], [0.2088, 0.1806, 0.1049], [-0.146, -0.2631, -0.1099], [0.0296, -0.1277, -0.2168], [0.1442, 0.3005, -0.061], [0.1012, -0.2407, -0.1023], [-0.3225, 0.1228, -0.0572], [-0.092, -0.2112, 0.051]]}

SMILES: O=C(CCc1ccccc1)[C@@H](O)F

{"atoms": ["H", "H", "H", "H", "H", "C", "H", "H", "H", "O", "O", "H", "H", "H", "C", "C", "H", "H", "C", "H", "C", "C", "C", "C", "C", "C", "H", "C", "C", "C", "H"],
 "positions": [[0.0342, 0.084, 0.1346], [-0.0059, 0.3508, -0.3908], [0.3108, 0.3218, -0.102], [0.0562, -0.2775, 0.0213], [-0.1265, 0.1697, -0.273], [-0.2225, -0.2006, 0.0413], [-0.1332, -0.2259, 0.3379], [-0.1982, -0.2856, -0.0225], [-0.1041, -0.3547, 0.2193], [0.2563, -0.1259, 0.0041], [0.2087, 0.1382, 0.0364], [-0.3492, -0.337, 0.1707], [-0.1114, -0.0562, 0.1587], [-0.3461, -0.1662, 0.2183], [0.1605, 0.3478, -0.2544], [-0.2886, -0.2467, 0.1729], [-0.0302, 0.0641, -0.0738], [-0.2723, -0.1243, -0.0183], [-0.0979, -0.1586, 0.1237], [0.1888, 0.0475, 0.213], [0.2153, 0.2897, -0.1412], [0.0367, -0.1798, 0.0644], [0.0367, 0.3054, -0.3026], [0.1462, 0.1885, -0.0748], [0.1353, 0.0473, 0.118], [-0.0309, 0.2042, -0.2361], [0.3052, -0.0444, -0.0117], [-0.1473, -0.2558, 0.2342], [0.0229, 0.1446, -0.1221], [0.1364, -0.0912, 0.0597], [0.2143, 0.4265, -0.3052]]}

SMILES: O/C(=C/C1CCC1)COc1ccccc1

{"atoms": ["C", "H", "H", "O", "H", "C", "H", "H", "H", "C", "C", "C", "H", "C", "C", "C", "C", "O", "H", "H", "H", "C", "H", "H"],
 "positions": [[-0.0373, 0.1186, -0.0539], [0.1385, 0.0319, 0.021], [-0.1116, -0.12, -0.1226], [-0.1039, 0.1458, 0.2234], [0.0593, -0.1774, -0.3729], [-0.1085, 0.1417, 0.3592], [-0.0033, 0.2018, -0.2479], [0.0998, 0.0637, -0.2075], [0.0831, -0.2504, -0.0759], [0.1088, -0.2465, -0.181], [-0.0947, -0.1109, -0.2303], [-0.0012, 0.1048, -0.1984], [-0.1337, 0.1623, -0.0307], [0.0826, 0.0474, 0.2964], [0.0135, 0.0876, 0.1858], [0.043, 0.0774, 0.0449], [0.0319, -0.1814, -0.2681], [-0.0947, 0.0253, -0.2702], [0.1985, -0.2983, -0.2122], [-0.1796, -0.1553, -0.2822], [-0.1962, 0.1844, 0.4043], [0.0026, 0.0827, 0.4093], [0.1783, -0.0017, 0.2962], [0.0247, 0.0665, 0.5133]]}

SMILES: C=CCOC/C=C/c1ccco1